**Computed bond dissociation enthalpies (gas phase, 298.15 K, some bonds left out, machine-learned potential, ±2 kJ/mol)**

NCC1CCCC1OP(=O)(O)O

| bond | radicals formed | bond dissociation enthalpy (kJ/mol) |
| --- | --- | --- |
| C-C | [CH2]N + O=P(O)(O)OC1[CH]CCC1 | 367 |
| C-N | [NH2] + [CH2]C1CCCC1OP(=O)(O)O | 391 |
| C-H | N[CH]C1CCCC1OP(=O)(O)O + [H] | 396 |
| C-H | NC[C]1CCCC1OP(=O)(O)O + [H] | 403 |
| C-H | NCC1CCC[C]1OP(=O)(O)O + [H] | 405 |
| C-H | NCC1[CH]CCC1OP(=O)(O)O + [H] | 406 |
| C-H | NCC1C[CH]CC1OP(=O)(O)O + [H] | 411 |
| C-H | NCC1CC[CH]C1OP(=O)(O)O + [H] | 416 |
| C-O | NCC1[CH]CCC1 + [O]P(=O)(O)O | 421 |
| N-H | [NH]CC1CCCC1OP(=O)(O)O + [H] | 429 |
| O-H | NCC1CCCC1OP([O])(=O)O + [H] | 479 |
| O-P | NCC1CCCC1[O] + O=[P](O)O | 502 |
| O-P | NCC1CCCC1O[P](=O)O + [OH] | 524 |

COP(OC)OCc1cccs1

| bond | radicals formed | bond dissociation enthalpy (kJ/mol) |
| --- | --- | --- |
| C-O | COP([O])OC + [CH2]c1cccs1 | 182 |
| C-O | [CH3] + COP([O])OCc1cccs1 | 244 |
| C-H | COP(OC)O[CH]c1cccs1 + [H] | 352 |
| O-P | C[O] + CO[P]OCc1cccs1 | 398 |
| O-P | CO[P]OC + [O]Cc1cccs1 | 405 |
| C-H | [CH2]OP(OC)OCc1cccs1 + [H] | 411 |
| C-C | [CH2]OP(OC)OC + [c]1cccs1 | 443 |
| C-H | COP(OC)OCc1c[c]cs1 + [H] | 483 |
| C-H | COP(OC)OCc1[c]ccs1 + [H] | 484 |
| C-H | COP(OC)OCc1cc[c]s1 + [H] | 492 |

c1ccc(OCC23CCCC(OCc4cn[nH]n4)C2SCN3)cc1

| bond | radicals formed | bond dissociation enthalpy (kJ/mol) |
| --- | --- | --- |
| C-O | [O]c1ccccc1 + [CH2]C12CCCC(OCc3cn[nH]n3)C1SCN2 | 288 |
| C-O | [O]C1CCCC2(COc3ccccc3)NCSC12 + [CH2]c1cn[nH]n1 | 316 |
| C-C | [CH2]Oc1ccccc1 + c1n[nH]nc1COC1CCC[C]2NCSC21 | 349 |
| C-O | [CH]1CCCC2(COc3ccccc3)NCSC12 + [O]Cc1cn[nH]n1 | 356 |
| C-H | [CH](OC1CCCC2(COc3ccccc3)NCSC12)c1cn[nH]n1 + [H] | 365 |
| C-H | [CH]1NC2(COc3ccccc3)CCCC(OCc3cn[nH]n3)C2S1 + [H] | 379 |
| C-H | c1ccc(OCC23CCCC(OCc4cn[nH]n4)[C]2SCN3)cc1 + [H] | 385 |
| C-H | c1ccc(OCC23CCC[C](OCc4cn[nH]n4)C2SCN3)cc1 + [H] | 392 |
| N-H | c1ccc(OCC23CCCC(OCc4cn[nH]n4)C2SC[N]3)cc1 + [H] | 401 |
| C-H | [CH](Oc1ccccc1)C12CCCC(OCc3cn[nH]n3)C1SCN2 + [H] | 408 |
| C-H | [CH]1CCC(OCc2cn[nH]n2)C2SCNC12COc1ccccc1 + [H] | 410 |
| C-H | [CH]1CC(OCc2cn[nH]n2)C2SCNC2(COc2ccccc2)C1 + [H] | 414 |
| C-H | [CH]1CCC2(COc3ccccc3)NCSC2C1OCc1cn[nH]n1 + [H] | 417 |
| C-O | [c]1ccccc1 + [O]CC12CCCC(OCc3cn[nH]n3)C1SCN2 | 422 |
| C-C | [CH2]OC1CCCC2(COc3ccccc3)NCSC12 + [c]1cn[nH]n1 | 443 |
| N-H | C1=N[N]N=C1COC1CCCC2(COc3ccccc3)NCSC12 + [H] | 457 |
| C-H | [c]1cccc(OCC23CCCC(OCc4cn[nH]n4)C2SCN3)c1 + [H] | 471 |
| C-H | [c]1ccc(OCC23CCCC(OCc4cn[nH]n4)C2SCN3)cc1 + [H] | 473 |
| C-H | [c]1ccccc1OCC12CCCC(OCc3cn[nH]n3)C1SCN2 + [H] | 479 |
| C-H | [c]1n[nH]nc1COC1CCCC2(COc3ccccc3)NCSC12 + [H] | 502 |

N#Cc1ccncc1C#N

| bond | radicals formed | bond dissociation enthalpy (kJ/mol) |
| --- | --- | --- |
| C-H | N#Cc1c[c]ncc1C#N + [H] | 455 |
| C-H | N#Cc1[c]nccc1C#N + [H] | 458 |
| C-H | N#Cc1[c]cncc1C#N + [H] | 484 |
| C-C | [C]#N + N#Cc1[c]ccnc1 | 540 |
| C-C | N#Cc1[c]cncc1 + [C]#N | 548 |

CSCCC(C)C(C)=O

| bond | radicals formed | bond dissociation enthalpy (kJ/mol) |
| --- | --- | --- |
| C-S | [CH3] + CC(=O)C(C)CC[S] | 312 |
| C-S | C[S] + [CH2]CC(C)C(C)=O | 314 |
| C-C | [CH2]CSC + C[CH]C(C)=O | 338 |
| C-C | CSCC[CH]C(C)=O + [CH3] | 341 |
| C-C | C[CH]CCSC + C[C]=O | 351 |
| C-C | [CH2]SC + [CH2]C(C)C(C)=O | 353 |
| C-C | CSCCC(C)[C]=O + [CH3] | 359 |
| C-H | CSCC[C](C)C(C)=O + [H] | 377 |
| C-H | CS[CH]CC(C)C(C)=O + [H] | 390 |
| C-H | [CH2]SCCC(C)C(C)=O + [H] | 395 |
| C-H | [CH2]C(=O)C(C)CCSC + [H] | 403 |
| C-H | CSC[CH]C(C)C(C)=O + [H] | 411 |
| C-H | [CH2]C(CCSC)C(C)=O + [H] | 425 |

C#CCC(=N)CC(=O)OC

| bond | radicals formed | bond dissociation enthalpy (kJ/mol) |
| --- | --- | --- |
| C-C | C#C[CH2] + COC(=O)C[C]=N | 329 |
| C-H | C#C[CH]C(=N)CC(=O)OC + [H] | 347 |
| C-C | C#CCC([CH2])=N + CO[C]=O | 351 |
| C-C | C#CC[C]=N + [CH2]C(=O)OC | 359 |
| C-H | C#CCC(=N)[CH]C(=O)OC + [H] | 367 |
| C-O | C#CCC(=N)CC([O])=O + [CH3] | 372 |
| N-H | C#CCC(=[N])CC(=O)OC + [H] | 381 |
| C-H | C#CCC(=N)CC(=O)O[CH2] + [H] | 417 |
| C-O | C#CCC(=N)C[C]=O + C[O] | 420 |
| C-C | [C]#C + [CH2]C(=N)CC(=O)OC | 484 |
| C-H | [C]#CCC(=N)CC(=O)OC + [H] | 559 |

N=CC=CO

| bond | radicals formed | bond dissociation enthalpy (kJ/mol) |
| --- | --- | --- |
| O-H | N=CC=C[O] + [H] | 377 |
| N-H | [N]=CC=CO + [H] | 398 |
| C-H | N=[C]C=CO + [H] | 413 |
| C-C | [CH]=N + [CH]=CO | 476 |
| C-H | N=C[C]=CO + [H] | 490 |
| C-O | [CH]=CC=N + [OH] | 498 |

COCC(O)CNC(C)=O

| bond | radicals formed | bond dissociation enthalpy (kJ/mol) |
| --- | --- | --- |
| C-C | [CH2]OC + CC(=O)NC[CH]O | 345 |
| C-C | COC[CH]O + [CH2]NC(C)=O | 346 |
| C-O | [CH3] + CC(=O)NCC(O)C[O] | 351 |
| C-O | C[O] + [CH2]C(O)CNC(C)=O | 368 |
| C-C | COCC(O)CN[C]=O + [CH3] | 371 |
| C-H | COC[C](O)CNC(C)=O + [H] | 392 |
| C-H | COCC(O)[CH]NC(C)=O + [H] | 393 |
| C-H | [CH2]OCC(O)CNC(C)=O + [H] | 403 |
| C-H | CO[CH]C(O)CNC(C)=O + [H] | 404 |
| C-N | COCC(O)C[NH] + C[C]=O | 411 |
| C-N | [CH2]C(O)COC + CC([NH])=O | 412 |
| C-H | [CH2]C(=O)NCC(O)COC + [H] | 412 |
| C-O | COC[CH]CNC(C)=O + [OH] | 416 |
| O-H | COCC([O])CNC(C)=O + [H] | 453 |
| N-H | COCC(O)C[N]C(C)=O + [H] | 456 |